## Bond strengths, calculated (gas phase, 298.15 K, some bonds left out, ±1.9 kJ/mol)

### C=C=CC[SiH3]

bond: radicals formed; bond dissociation enthalpy (kJ/mol)
Si-H: C=C=CC[SiH2] + [H]; 385.6
C-H: [CH]=C=CC[SiH3] + [H]; 371.3
C-H: C=C=[C]C[SiH3] + [H]; 362.7
C-H: C=C=C[CH][SiH3] + [H]; 361.1
C-C: [CH]=C=C + [CH2][SiH3]; 323.1
C-Si: [CH2]C=C=C + [SiH3]; 307.8

### O=COCc1ccco1

C-H: O=COCc1[c]cco1 + [H]; 504.5
C-H: O=COCc1c[c]co1 + [H]; 502.1
C-H: O=COCc1cc[c]o1 + [H]; 501.0
C-C: [CH2]OC=O + [c]1ccco1; 461.9
C-O: [CH]=O + [O]Cc1ccco1; 420.6
C-H: O=[C]OCc1ccco1 + [H]; 413.0
C-H: O=CO[CH]c1ccco1 + [H]; 360.5
C-O: [O]C=O + [CH2]c1ccco1; 313.6

### NCCB(O)O

B-O: NCC[B]O + [OH]; 628.1
O-H: NCCB([O])O + [H]; 480.5
C-B: [CH2]CN + O[B]O; 453.0
N-H: [NH]CCB(O)O + [H]; 421.9
C-H: NC[CH]B(O)O + [H]; 399.7
C-H: N[CH]CB(O)O + [H]; 390.7
C-N: [NH2] + [CH2]CB(O)O; 372.5
C-C: [CH2]N + [CH2]B(O)O; 344.9

### O=CCNC(=O)OCF

C-F: [CH2]OC(=O)NCC=O + [F]; 478.9
N-H: O=CC[N]C(=O)OCF + [H]; 463.6
C-N: [NH]CC=O + O=[C]OCF; 427.0
C-H: O=CCNC(=O)O[CH]F + [H]; 421.6
C-O: [O]C(=O)NCC=O + [CH2]F; 393.5
C-O: O=[C]NCC=O + [O]CF; 393.1
C-H: O=[C]CNC(=O)OCF + [H]; 376.4
C-N: [CH2]C=O + [NH]C(=O)OCF; 375.0
C-H: O=C[CH]NC(=O)OCF + [H]; 332.1
C-C: [CH]=O + [CH2]NC(=O)OCF; 320.9

### FC1CN(S)CCO1

C-F: [F] + SN1C[CH]OCC1; 490.8
C-H: F[C]1CN(S)CCO1 + [H]; 420.0
C-H: FC1CN(S)C[CH]O1 + [H]; 414.2
C-H: FC1CN(S)[CH]CO1 + [H]; 396.4
S-H: FC1CN([S])CCO1 + [H]; 297.9
N-S: FC1C[N]CCO1 + [SH]; 261.2

### C1SCC(C2CO2)S1

C-H: [CH]1OC1C1CSCS1 + [H]; 434.4
C-H: C1SCC([C]2CO2)S1 + [H]; 430.9
C-H: [CH]1SCSC1C1CO1 + [H]; 386.4
C-H: C1SC[C](C2CO2)S1 + [H]; 382.3
C-C: [CH]1CSCS1 + [CH]1CO1; 371.7
C-H: [CH]1SCC(C2CO2)S1 + [H]; 365.4